Bond strengths, computed (isolated molecules, 298.15 K, some bonds left out, machine-learned potential, ±0.5 kcal/mol):

CSC1CCN(C(C)(C)C)C1:

bond: radicals formed; bond dissociation enthalpy (kcal/mol)
- C-S: C[S] + CC(C)(C)N1C[CH]CC1; 71.0
- C-S: methyl radical ([CH3]) + CC(C)(C)N1CCC([S])C1; 74.2
- C-N: CSC1CC[N]C1 + tert-butyl radical (C[C](C)C); 75.1
- C-C: CSC1CCN([C](C)C)C1 + methyl radical ([CH3]); 80.7
- C-H: CSC1[CH]N(C(C)(C)C)CC1 + hydrogen atom ([H]); 88.2
- C-H: CSC1C[CH]N(C(C)(C)C)C1 + hydrogen atom ([H]); 89.9
- C-H: CS[C]1CCN(C(C)(C)C)C1 + hydrogen atom ([H]); 91.4
- C-H: [CH2]SC1CCN(C(C)(C)C)C1 + hydrogen atom ([H]); 93.5
- C-H: CSC1[CH]CN(C(C)(C)C)C1 + hydrogen atom ([H]); 96.6
- C-H: [CH2]C(C)(C)N1CCC(SC)C1 + hydrogen atom ([H]); 102.0

CC(=O)NCC(F)OC(C)=O:

- C-C: [CH2]NC(C)=O + CC(=O)O[CH]F; 88.9
- C-C: methyl radical ([CH3]) + CC(=O)OC(F)CN[C]=O; 89.2
- C-H: CC(=O)N[CH]C(F)OC(C)=O + hydrogen atom ([H]); 94.1
- C-C: CC(=O)NCC(F)O[C]=O + methyl radical ([CH3]); 94.4
- C-O: CC(=O)NCC([O])F + acetyl radical (C[C]=O); 94.6
- C-O: CC(=O)NC[CH]F + CC([O])=O; 95.4
- C-N: acetyl radical (C[C]=O) + CC(=O)OC(F)C[NH]; 97.2
- C-N: CC([NH])=O + [CH2]C(F)OC(C)=O; 97.8
- C-H: [CH2]C(=O)NCC(F)OC(C)=O + hydrogen atom ([H]); 98.5
- C-H: [CH2]C(=O)OC(F)CNC(C)=O + hydrogen atom ([H]); 98.6
- C-H: CC(=O)NC[C](F)OC(C)=O + hydrogen atom ([H]); 104.0
- N-H: CC(=O)[N]CC(F)OC(C)=O + hydrogen atom ([H]); 108.8
- C-F: CC(=O)NC[CH]OC(C)=O + fluorine atom ([F]); 118.1

CC(C)c1cccc2cc(N)[nH]c12:

- C-C: methyl radical ([CH3]) + C[CH]c1cccc2cc(N)[nH]c12; 75.4
- N-H: CC(C)c1cccc2cc([NH])[nH]c12 + hydrogen atom ([H]); 79.2
- N-H: CC(C)c1cccc2c1[N]C(N)=C2 + hydrogen atom ([H]); 81.6
- C-H: C[C](C)c1cccc2cc(N)[nH]c12 + hydrogen atom ([H]); 87.1
- C-H: [CH2]C(C)c1cccc2cc(N)[nH]c12 + hydrogen atom ([H]); 99.9
- C-C: isopropyl radical (C[CH]C) + Nc1cc2ccc[c]c2[nH]1; 101.0
- C-N: CC(C)c1cccc2c[c][nH]c12 + amino radical ([NH2]); 109.1
- C-H: CC(C)c1[c]ccc2cc(N)[nH]c12 + hydrogen atom ([H]); 112.3
- C-H: CC(C)c1c[c]cc2cc(N)[nH]c12 + hydrogen atom ([H]); 112.6
- C-H: CC(C)c1cc[c]c2cc(N)[nH]c12 + hydrogen atom ([H]); 113.2
- C-H: CC(C)c1cccc2[c]c(N)[nH]c12 + hydrogen atom ([H]); 120.0

CN(C)N1CCOC(F)C1:

- N-N: C[N]C + FC1C[N]CCO1; 56.4
- C-N: methyl radical ([CH3]) + C[N]N1CCOC(F)C1; 64.8
- C-H: [CH2]N(C)N1CCOC(F)C1 + hydrogen atom ([H]); 91.6
- C-H: CN(C)N1[CH]COC(F)C1 + hydrogen atom ([H]); 92.0
- C-H: CN(C)N1C[CH]OC(F)C1 + hydrogen atom ([H]); 97.8
- C-H: CN(C)N1CCO[C](F)C1 + hydrogen atom ([H]); 98.0
- C-F: CN(C)N1C[CH]OCC1 + fluorine atom ([F]); 116.7

N=C(CCN)OCc1ccccc1:

- C-O: N=C([O])CCN + benzyl radical ([CH2]c1ccccc1); 68.3
- C-C: [CH2]C(=N)OCc1ccccc1 + [CH2]N; 78.1
- C-N: [CH2]CC(=N)OCc1ccccc1 + amino radical ([NH2]); 87.7
- C-H: N=C(CCN)O[CH]c1ccccc1 + hydrogen atom ([H]); 92.2
- C-H: N=C(C[CH]N)OCc1ccccc1 + hydrogen atom ([H]); 92.5
- C-H: N=C([CH]CN)OCc1ccccc1 + hydrogen atom ([H]); 94.8
- C-C: N=[C]OCc1ccccc1 + [CH2]CN; 96.0
- C-O: N=[C]CCN + [O]Cc1ccccc1; 98.1
- N-H: [N]=C(CCN)OCc1ccccc1 + hydrogen atom ([H]); 98.6
- N-H: [NH]CCC(=N)OCc1ccccc1 + hydrogen atom ([H]); 101.2
- C-C: [CH2]OC(=N)CCN + phenyl radical ([c]1ccccc1); 102.3
- C-H: N=C(CCN)OCc1c[c]ccc1 + hydrogen atom ([H]); 112.6
- C-H: N=C(CCN)OCc1cc[c]cc1 + hydrogen atom ([H]); 112.7
- C-H: N=C(CCN)OCc1[c]cccc1 + hydrogen atom ([H]); 112.8

COc1ccc(-c2ncccc2C2CC2)cc1:

- C-O: methyl radical ([CH3]) + [O]c1ccc(-c2ncccc2C2CC2)cc1; 63.5
- C-H: COc1ccc(-c2ncccc2[C]2CC2)cc1 + hydrogen atom ([H]); 96.6
- C-H: [CH2]Oc1ccc(-c2ncccc2C2CC2)cc1 + hydrogen atom ([H]); 97.5
- C-O: methoxy radical (C[O]) + [c]1ccc(-c2ncccc2C2CC2)cc1; 102.0
- C-H: COc1ccc(-c2n[c]ccc2C2CC2)cc1 + hydrogen atom ([H]); 106.8
- C-H: COc1ccc(-c2ncccc2C2[CH]C2)cc1 + hydrogen atom ([H]); 108.1
- C-C: COc1ccc(-c2[c]cccn2)cc1 + [CH]1CC1; 108.9
- C-H: COc1c[c]c(-c2ncccc2C2CC2)cc1 + hydrogen atom ([H]); 110.6
- C-H: COc1ccc(-c2ncc[c]c2C2CC2)cc1 + hydrogen atom ([H]); 110.7
- C-C: COc1cc[c]cc1 + [c]1ncccc1C1CC1; 111.6
- C-H: COc1[c]cc(-c2ncccc2C2CC2)cc1 + hydrogen atom ([H]); 112.3
- C-H: COc1ccc(-c2nc[c]cc2C2CC2)cc1 + hydrogen atom ([H]); 113.1